Calculated geometry and vibrations of CN(C)N1CC[C@@H](C2CC2)CC1=O, C10H18N2O (gas phase, Å, at the energy minimum)

Vibrational wavenumbers, cm⁻¹: 46, 56, 84, 126, 142, 144, 193, 216, 235, 242, 258, 326, 374, 410, 431, 443, 471, 496, 541, 626, 666, 695, 781, 832, 834, 881, 913, 920, 943, 969, 997, 1023, 1049, 1050, 1069, 1076, 1112, 1113, 1137, 1154, 1173, 1181, 1197, 1202, 1225, 1244, 1260, 1271, 1278, 1301, 1304, 1324, 1357, 1368, 1390, 1432, 1442, 1453, 1457, 1473, 1474, 1480, 1492, 1494, 1518, 1519, 1530, 1534, 1716, 2994, 3005, 3026, 3029, 3030, 3036, 3088, 3095, 3104, 3105, 3111, 3123, 3128, 3140, 3140, 3146, 3227, 3240
Zero-point energy: 172.9 kcal/mol
Entropy at 298.15 K (vibrations below 60 cm^-1 counted as 60): 477.5 J/(mol K)
Rotational constants (GHz): 1.919, 0.420, 0.385

31
CN(C)N1CC[C@@H](C2CC2)CC1=O C10H18N2O
H 0.35 2.07 -0.16
C 0.18 1.27 -0.89
C -3.06 -1.00 2.23
C -1.22 0.70 -0.72
H -4.67 0.23 1.31
H 0.30 1.72 -1.88
H -3.11 -1.24 0.04
H -2.31 -0.86 3.00
C 1.08 -0.92 -0.08
H -3.72 -1.84 2.38
H 2.88 1.58 0.71
H 4.26 1.46 -0.38
H -0.71 -2.00 -0.37
C -0.31 -1.31 0.37
C -1.29 -0.15 0.54
C -2.68 -0.64 0.82
C 3.07 -0.10 -2.18
H -1.93 1.53 -0.67
H -0.96 0.47 1.39
H 2.35 -0.21 -2.99
N 1.21 0.26 -0.75
C -3.63 0.24 1.59
N 2.48 0.73 -1.14
H 3.95 0.41 -2.57
H -3.26 1.20 1.93
H -0.20 -1.87 1.30
O 2.03 -1.67 0.12
H 3.67 0.01 0.47
H -1.48 0.09 -1.58
C 3.38 0.94 -0.01
H 3.36 -1.09 -1.82